**Proton affinities of O=C(O)OCc1ccc(Cl)cc1 (calculated, isolated molecules, 298.15 K, machine-learned potential, ±2 kJ/mol)**

ion formed: atom | proton affinity (kJ/mol)
- OC(=[OH+])OCc1ccc(Cl)cc1: O | 815.4
- O=C(O)[OH+]Cc1ccc(Cl)cc1: O | 738.9